# Bonds broken and formed (calculated, isolated molecules, 298.15 K, bond dissociation enthalpies in kcal/mol, machine-learned potential, ±0.5 kcal/mol)

C=CCC(Br)OC + Br -> CBr + C=CCC(O)Br; broken C-O in C=CCC(Br)OC 85.3, Br-H in Br 87.2; formed C-Br in CBr 70.2, O-H in C=CCC(O)Br 106.8; ΔH 172.5 - 177.0 = -4.5 kcal/mol